# Calculated bonds broken and formed (isolated molecules, 298.15 K, bond dissociation enthalpies in kcal/mol, machine-learned potential, ±0.6 kcal/mol)

CCC1CCC(=O)C(C(C)(C)C)C1 + methane, C → CCC1CCC(=O)C(C)C1 + isobutane, CC(C)C; broken C-C in CCC1CCC(=O)C(C(C)(C)C)C1 75.2, C-H in methane, C 104.7; formed C-C in CCC1CCC(=O)C(C)C1 81.4, C-H in isobutane, CC(C)C 96.8; ΔH 179.9 - 178.2 = 1.7 kcal/mol

CCC1CCC(=O)C(C(N)=O)C1 + hydrogen peroxide, OO → NC(=O)C1CC(CO)CCC1=O + methanol, CO; broken C-C in CCC1CCC(=O)C(C(N)=O)C1 89.6, O-O in hydrogen peroxide, OO 50.1; formed C-O in NC(=O)C1CC(CO)CCC1=O 94.7, C-O in methanol, CO 91.8; ΔH 139.7 - 186.5 = -46.8 kcal/mol